**Bond dissociation enthalpies (calculated, isolated molecules, 298.15 K, machine-learned potential, ±2 kJ/mol)**

CN(C)C1C=C(C2CO2)C1

bond: radicals formed, bond dissociation enthalpy (kJ/mol)
C-N: methyl radical ([CH3]) + C[N]C1C=C(C2CO2)C1, 330
C-N: C[N]C + [CH]1C=C(C2CO2)C1, 299
C-C: CN(C)C1C=[C]C1 + [CH]1CO1, 461
C-H: [CH2]N(C)C1C=C(C2CO2)C1 + hydrogen atom ([H]), 385
C-H: CN(C)[C]1C=C(C2CO2)C1 + hydrogen atom ([H]), 345
C-H: CN(C)C1[C]=C(C2CO2)C1 + hydrogen atom ([H]), 468
C-H: CN(C)C1C=C([C]2CO2)C1 + hydrogen atom ([H]), 394
C-H: CN(C)C1C=C(C2[CH]O2)C1 + hydrogen atom ([H]), 434
C-H: CN(C)C1[CH]C(C2CO2)=C1 + hydrogen atom ([H]), 388

COC(=O)C1=CC(c2ccc(C(F)(F)F)cc2)C1

C-O: methyl radical ([CH3]) + [O]C(=O)C1=CC(c2ccc(C(F)(F)F)cc2)C1, 371
C-O: methoxy radical (C[O]) + O=[C]C1=CC(c2ccc(C(F)(F)F)cc2)C1, 418
C-C: CO[C]=O + FC(F)(F)c1ccc(C2C=[C]C2)cc1, 448
C-C: COC(=O)C1=C[CH]C1 + FC(F)(F)c1cc[c]cc1, 385
C-C: COC(=O)C1=CC(c2cc[c]cc2)C1 + F[C](F)F, 464
C-F: COC(=O)C1=CC(c2ccc([C](F)F)cc2)C1 + fluorine atom ([F]), 499
C-H: [CH2]OC(=O)C1=CC(c2ccc(C(F)(F)F)cc2)C1 + hydrogen atom ([H]), 415
C-H: COC(=O)C1=[C]C(c2ccc(C(F)(F)F)cc2)C1 + hydrogen atom ([H]), 472
C-H: COC(=O)C1=C[C](c2ccc(C(F)(F)F)cc2)C1 + hydrogen atom ([H]), 330
C-H: COC(=O)C1=CC(c2[c]cc(C(F)(F)F)cc2)C1 + hydrogen atom ([H]), 474
C-H: COC(=O)C1=CC(c2c[c]c(C(F)(F)F)cc2)C1 + hydrogen atom ([H]), 477
C-H: COC(=O)C1=CC(c2ccc(C(F)(F)F)cc2)[CH]1 + hydrogen atom ([H]), 387

COC(=O)C1=CCC1

C-O: methyl radical ([CH3]) + [O]C(=O)C1=CCC1, 368
C-O: methoxy radical (C[O]) + O=[C]C1=CCC1, 416
C-C: CO[C]=O + [C]1=CCC1, 448
C-H: [CH2]OC(=O)C1=CCC1 + hydrogen atom ([H]), 414
C-H: COC(=O)C1=[C]CC1 + hydrogen atom ([H]), 471
C-H: COC(=O)C1=C[CH]C1 + hydrogen atom ([H]), 369
C-H: COC(=O)C1=CC[CH]1 + hydrogen atom ([H]), 387

COC(=O)C1C=C(Oc2ccccc2)C1

C-O: methyl radical ([CH3]) + [O]C(=O)C1C=C(Oc2ccccc2)C1, 362
C-O: methoxy radical (C[O]) + O=[C]C1C=C(Oc2ccccc2)C1, 417
C-C: CO[C]=O + [CH]1C=C(Oc2ccccc2)C1, 362
C-O: COC(=O)C1C=[C]C1 + phenoxy radical ([O]c1ccccc1), 354
C-O: COC(=O)C1C=C([O])C1 + phenyl radical ([c]1ccccc1), 309
C-H: [CH2]OC(=O)C1C=C(Oc2ccccc2)C1 + hydrogen atom ([H]), 415
C-H: COC(=O)[C]1C=C(Oc2ccccc2)C1 + hydrogen atom ([H]), 360
C-H: COC(=O)C1[C]=C(Oc2ccccc2)C1 + hydrogen atom ([H]), 479
C-H: COC(=O)C1C=C(Oc2[c]cccc2)C1 + hydrogen atom ([H]), 472
C-H: COC(=O)C1C=C(Oc2c[c]ccc2)C1 + hydrogen atom ([H]), 472
C-H: COC(=O)C1C=C(Oc2cc[c]cc2)C1 + hydrogen atom ([H]), 474
C-H: COC(=O)C1[CH]C(Oc2ccccc2)=C1 + hydrogen atom ([H]), 388